Reaction thermochemistry, calculated (gas phase, 298.15 K, ±4 kJ/mol):

| reaction | ΔH (kJ/mol) |
| --- | --- |
| CC(=O)NC=CN(N)c1ccc(N(C)c2ccsn2)cn1 + O[N+](=O)[O-] = CC(=O)NC=CN(N)c1ccc(N(C)c2ccsn2)c([N+](=O)[O-])n1 + O | -112 |
| CC(=O)NC=CN(N)c1ccc(N(C)c2ccsn2)cn1 + ClCl = CC(=O)NC=CN(N)c1cc(Cl)c(N(C)c2ccsn2)cn1 + Cl | -121 |
| CC(=O)NC=Cn1nnc2c1C(C(C)C)CCC2 + [H][H] = CC(=O)NCCn1nnc2c1C(C(C)C)CCC2 | -98 |
| CC(=O)NC=Cn1nnc2c1C(C(C)C)CCC2 + O = CC(=O)NC(O)Cn1nnc2c1C(C(C)C)CCC2 | -49 |
| CC(=O)NCC(=O)Nc1cc2c(cc1C(O)c1cnsn1)CCC2 = CC(=O)NCC(=O)Nc1cc2c(cc1C(=O)c1cnsn1)CCC2 + [H][H] | 57 |
| CC(=O)NCC(=O)Nc1cc2c(cc1C(O)c1cnsn1)CCC2 + ClCl = CC(=O)NCC(=O)Nc1cc2c(cc1C(O)c1cnsn1)C(Cl)CC2 + Cl | -121 |
| CC(=O)NCC(C)(C)c1nncnc1Cl + O = CC(=O)O + CC(C)(CN)c1nncnc1Cl | 34 |
| CC(=O)NCC(C)(C)c1nncnc1Cl + ClCl = CC(=O)NCC(C)(CCl)c1nncnc1Cl + Cl | -117 |
| CC(=O)NCC1(N)CCC1N(N)CCO + ClCl = CC(=O)NCC1(N)CC(Cl)C1N(N)CCO + Cl | -114 |
| CC(=O)NCC1(N)CCC1N(N)CCO + ClCl = CC(=O)NC(Cl)C1(N)CCC1N(N)CCO + Cl | -112 |
| CC(=O)NCN(C)C1(F)CCCCC(C(N)=O)C1 + ClCl = CC(=O)NCN(C)C1(F)CC(Cl)CCC(C(N)=O)C1 + Cl | -111 |
| CC(=O)NCN(C)C1(F)CCCCC(C(N)=O)C1 + O = CC(=O)O + CN(CN)C1(F)CCCCC(C(N)=O)C1 | 44 |
| CC(=O)NCN(C)c1ccccc1F + ClCl = CN(CNC(=O)CCl)c1ccccc1F + Cl | -111 |
| CC(=O)NCN(C)c1ccccc1F + ClCl = CC(=O)NC(Cl)N(C)c1ccccc1F + Cl | -124 |
| CC(=O)NCN(C)c1nc[nH]n1 + O = CC(=O)O + CN(CN)c1nc[nH]n1 | 25 |
| CC(=O)NCN(C)c1nc[nH]n1 + ClCl = CC(=O)NCN(CCl)c1nc[nH]n1 + Cl | -132 |
| CC(=O)NCN(C)c1ncoc1S(C)(=O)=O + O = CC(=O)O + CN(CN)c1ncoc1S(C)(=O)=O | 29 |
| CC(=O)NCN(C)c1ncoc1S(C)(=O)=O + ClCl = CC(=O)NCN(C)c1ncoc1S(=O)(=O)CCl + Cl | -102 |
| CC(=O)NCOB(O)C1CCC1 + C = CC + O=CNCOB(O)C1CCC1 | 57 |
| CC(=O)NCOB(O)C1CCC1 + [H][H] = CCCCB(O)OCNC(C)=O | -135 |